## Electron affinities of radicals (calculated, gas phase, 298.15 K, from a machine-learned potential, ±0.6 kcal/mol)

radical: anion; electron affinity (kcal/mol)
- NC(=O)c1ccc2ccc(C[O])nc2c1: NC(=O)c1ccc2ccc(C[O-])nc2c1; 57.0
- [NH]c1ccc2ccc(C(N)=O)cc2n1: [NH-]c1ccc2ccc(C(N)=O)cc2n1; 60.1
- [NH]C(=O)c1ccc2ccc(N)nc2c1: [NH-]C(=O)c1ccc2ccc(N)nc2c1; 70.9
- [NH]C(=O)c1ccc2ccc(C3CC3)nc2c1: [NH-]C(=O)c1ccc2ccc(C3CC3)nc2c1; 72.1
- [NH]C(=O)c1ccc2ccc(F)cc2n1: [NH-]C(=O)c1ccc2ccc(F)cc2n1; 72.6
- [NH]C(=O)c1ccc2ccc(Cl)cc2n1: [NH-]C(=O)c1ccc2ccc(Cl)cc2n1; 73.5
- [NH]C(=O)c1ccc2ccc(Br)cc2n1: [NH-]C(=O)c1ccc2ccc(Br)cc2n1; 73.8
- [NH]C(=O)c1ccc2ccc(C(=O)O)cc2n1: [NH-]C(=O)c1ccc2ccc(C(=O)O)cc2n1; 73.9
- [NH]C(=O)c1ccc2ccc(C(F)(F)F)cc2n1: [NH-]C(=O)c1ccc2ccc(C(F)(F)F)cc2n1; 75.8
- [NH]C(=O)c1ccc2ccc(CO)nc2c1: [NH-]C(=O)c1ccc2ccc(CO)nc2c1; 76.4
- [NH]C(=O)c1ccc2ccc(Br)nc2c1: [NH-]C(=O)c1ccc2ccc(Br)nc2c1; 77.4
- [NH]C(=O)c1ccc2ccc(C=O)nc2c1: [NH-]C(=O)c1ccc2ccc(C=O)nc2c1; 78.8
- NC(=O)c1ccc2ccc(C([O])=O)cc2n1: NC(=O)c1ccc2ccc(C(=O)[O-])cc2n1; 91.2